Conformers, computed (gas phase, atoms numbered as in the SMILES, hydrogens last, ±0.1 kcal/mol)

**O=C(Oc1ocnc1CSc1ccccn1)c1ncco1**

| conformer | shape | relative energy (kcal/mol) |
| --- | --- | --- |
| 1 | O1-C2-O3-C4 -5°; C2-O3-C4-O5 81°; N7-C8-C9-S10 141°; C8-C9-S10-C11 90°; C9-S10-C11-C12 179° | 0.00 |
| 2 | O1-C2-O3-C4 6°; C2-O3-C4-O5 -133°; N7-C8-C9-S10 -72°; C8-C9-S10-C11 -73°; C9-S10-C11-C12 173° | 0.13 |
| 3 | O1-C2-O3-C4 -6°; C2-O3-C4-O5 132°; N7-C8-C9-S10 82°; C8-C9-S10-C11 90°; C9-S10-C11-C12 -178° | 0.97 |
| 4 | O1-C2-O3-C4 -5°; C2-O3-C4-O5 119°; N7-C8-C9-S10 94°; C8-C9-S10-C11 98°; C9-S10-C11-C12 -177° | 1.05 |
| 5 | O1-C2-O3-C4 9°; C2-O3-C4-O5 -105°; N7-C8-C9-S10 -170°; C8-C9-S10-C11 67°; C9-S10-C11-C12 -164° | 1.94 |

**CN[C@]1(C(=O)CC(F)(F)F)S[C@@H]1O**

| conformer | shape | relative energy (kcal/mol) |
| --- | --- | --- |
| 1 | C1-N2-C3-C4 81°; N2-C3-C4-O5 9°; C3-C4-C6-C7 -162°; C4-C6-C7-F8 175°; S11-C12-O13-H21 -63°; hydrogen bond O13-H···N2 2.03 Å | 0.00 |
| 2 | C1-N2-C3-C4 -61°; N2-C3-C4-O5 -21°; C3-C4-C6-C7 -96°; C4-C6-C7-F8 59°; S11-C12-O13-H21 -57°; hydrogen bond O13-H···N2 2.10 Å | 0.37 |
| 3 | C1-N2-C3-C4 -54°; N2-C3-C4-O5 109°; C3-C4-C6-C7 96°; C4-C6-C7-F8 -70°; S11-C12-O13-H21 -57°; hydrogen bond O13-H···N2 2.15 Å | 2.50 |
| 4 | C1-N2-C3-C4 -55°; N2-C3-C4-O5 136°; C3-C4-C6-C7 -62°; C4-C6-C7-F8 67°; S11-C12-O13-H21 -54°; hydrogen bond O13-H···N2 2.17 Å | 2.95 |
| 5 | C1-N2-C3-C4 77°; N2-C3-C4-O5 -150°; C3-C4-C6-C7 81°; C4-C6-C7-F8 59°; S11-C12-O13-H21 75°; hydrogen bond N2-H···O13 2.19 Å | 3.14 |

**FC(F)c1n[nH]nc1S**

| conformer | shape | relative energy (kcal/mol) |
| --- | --- | --- |
| 1 | F1-C2-C4-N5 -121°; N7-C8-S9-H12 -180° | 0.00 |
| 2 | F1-C2-C4-N5 121°; N7-C8-S9-H12 0° | 0.55 |
| 3 | F1-C2-C4-N5 4°; N7-C8-S9-H12 24° | 2.37 |

**C=Cc1nnsc1/N=C\c1cnnc(C(=O)Nc2cnccn2)c1**

| conformer | shape | relative energy (kcal/mol) |
| --- | --- | --- |
| 1 | C1-C2-C3-N4 -10°; S6-C7-N8-C9 124°; N8-C9-C10-C11 -33°; N13-C14-C15-O16 -180°; C14-C15-N17-C18 -179° | 0.00 |
| 2 | C1-C2-C3-N4 -10°; S6-C7-N8-C9 124°; N8-C9-C10-C11 144°; N13-C14-C15-O16 177°; C14-C15-N17-C18 179° | 0.08 |
| 3 | C1-C2-C3-N4 -6°; S6-C7-N8-C9 63°; N8-C9-C10-C11 38°; N13-C14-C15-O16 180°; C14-C15-N17-C18 180° | 0.53 |
| 4 | C1-C2-C3-N4 5°; S6-C7-N8-C9 -64°; N8-C9-C10-C11 -32°; N13-C14-C15-O16 -178°; C14-C15-N17-C18 180° | 0.56 |
| 5 | C1-C2-C3-N4 178°; S6-C7-N8-C9 -70°; N8-C9-C10-C11 -36°; N13-C14-C15-O16 179°; C14-C15-N17-C18 -180° | 0.67 |

**C#C[C@H]1C(=O)N[C@H]1CF**

| conformer | shape | relative energy (kcal/mol) |
| --- | --- | --- |
| 1 | N6-C7-C8-F9 -69° | 0.00 |
| 2 | N6-C7-C8-F9 -177° | 1.27 |
| 3 | N6-C7-C8-F9 43° | 2.31 |

**CN(C)/C=C/C=C/C(=O)O**

| conformer | shape | relative energy (kcal/mol) |
| --- | --- | --- |
| 1 | C1-N2-C4-C5 156°; C4-C5-C6-C7 -180°; C6-C7-C8-O9 1°; C7-C8-O10-H21 -180° | 0.00 |
| 2 | C1-N2-C4-C5 8°; C4-C5-C6-C7 -180°; C6-C7-C8-O9 -180°; C7-C8-O10-H21 180° | 0.44 |
| 3 | C1-N2-C4-C5 -5°; C4-C5-C6-C7 20°; C6-C7-C8-O9 0°; C7-C8-O10-H21 180° | 3.20 |
| 4 | C1-N2-C4-C5 157°; C4-C5-C6-C7 -180°; C6-C7-C8-O9 0°; C7-C8-O10-H21 0° | 5.03 |
| 5 | C1-N2-C4-C5 -155°; C4-C5-C6-C7 -178°; C6-C7-C8-O9 -163°; C7-C8-O10-H21 8° | 6.53 |